Calculated acidities (isolated molecules, 298.15 K, ±0.02 eV)

C=C(O)Cc1ccccc1

ion formed: atom; deprotonation enthalpy (eV)
- C=C([O-])Cc1ccccc1: O; 15.268

CC(CC#N)OS(C)(=O)=O

- [CH2-]S(=O)(=O)OC(C)CC#N: C; 15.344